Computed isomers (isolated molecules, 298.15 K, machine-learned potential, ±0.014 eV)

**C16H22N4O3S**

isomer: relative enthalpy (eV)
- COC(=O)[C@@H]1CS[C@@]2(N(C)c3cc(N)ncc3C(N)=O)CCC[C@H]12: 0.663
- COC(=O)[C@@H]1CS[C@]2(N(C)c3cc(N)ncc3C(N)=O)CCC[C@@H]12: 0.546
- COC(=O)[C@@H]1CS[C@]2(N(C)c3cc(N)ncc3C(N)=O)CCC[C@H]12: 0.096
- COC(=O)[C@@H]1CS[C@@]2(N(C)c3cc(N)ncc3C(N)=O)CCC[C@@H]12: 0.000

**C17H25NS**

- CNc1ccccc1CC[C@@H]1CC[C@H](S)[C@@H]2CC[C@@H]12: 0.226
- CNc1ccccc1CC[C@@H]1CC[C@@H](S)[C@@H]2CC[C@@H]12: 0.194
- CNc1ccccc1CC[C@@H]1CC[C@H](S)[C@@H]2CC[C@H]12: 0.141
- CNc1ccccc1CC[C@@H]1CC[C@@H](S)[C@@H]2CC[C@H]12: 0.000